# Computed electron affinities of radicals (gas phase, 298.15 K, from a machine-learned potential, ±0.4 kcal/mol)

radical	anion	electron affinity (kcal/mol)
CCS[CH]C#N	CCS[CH-]C#N	40.9
CCS[CH]C(=O)O	CCS[CH-]C(=O)O	44.6
CCSCC([O])=O	CCSCC(=O)[O-]	80.2